Conformers (computed, gas phase, atoms numbered as in the SMILES, hydrogens last, ±0.1 kcal/mol)

**CSC[C@H](N)C1CC1**

conformer: shape, relative energy (kcal/mol)
1: C1-S2-C3-C4 -72°; S2-C3-C4-N5 -62°; C3-C4-N5-H15 178°; C3-C4-C6-C7 -84°, 0.00
2: C1-S2-C3-C4 -68°; S2-C3-C4-N5 -61°; C3-C4-N5-H15 164°; C3-C4-C6-C7 148°, 0.83
3: C1-S2-C3-C4 171°; S2-C3-C4-N5 -69°; C3-C4-N5-H15 177°; C3-C4-C6-C7 -83°, 1.00
4: C1-S2-C3-C4 -98°; S2-C3-C4-N5 58°; C3-C4-N5-H15 -68°; C3-C4-C6-C7 -84°, 1.15
5: C1-S2-C3-C4 -69°; S2-C3-C4-N5 -57°; C3-C4-N5-H15 44°; C3-C4-C6-C7 -84°, 1.24

**CSC[C@H](N)CC(C)=O**

1: C1-S2-C3-C4 -68°; S2-C3-C4-N5 -61°; C3-C4-N5-H16 51°; C3-C4-C6-C7 -176°; C4-C6-C7-C8 -170°, 0.00
2: C1-S2-C3-C4 69°; S2-C3-C4-N5 173°; C3-C4-N5-H16 57°; C3-C4-C6-C7 -85°; C4-C6-C7-C8 146°, 1.33
3: C1-S2-C3-C4 -73°; S2-C3-C4-N5 -61°; C3-C4-N5-H16 -58°; C3-C4-C6-C7 67°; C4-C6-C7-C8 178°; hydrogen bond N5-H···O9 2.28 Å, 1.46
4: C1-S2-C3-C4 71°; S2-C3-C4-N5 -171°; C3-C4-N5-H16 175°; C3-C4-C6-C7 -172°; C4-C6-C7-C8 179°, 1.53
5: C1-S2-C3-C4 -179°; S2-C3-C4-N5 -174°; C3-C4-N5-H16 57°; C3-C4-C6-C7 -175°; C4-C6-C7-C8 179°; hydrogen bond N5-H···O9 2.28 Å, 1.56

**CSC[C@H](N)CO**

1: C1-S2-C3-C4 -73°; S2-C3-C4-N5 -61°; C3-C4-N5-H14 -53°; C3-C4-C6-O7 -178°; C4-C6-O7-H18 -39°; hydrogen bond O7-H···N5 2.21 Å, 0.00
2: C1-S2-C3-C4 -179°; S2-C3-C4-N5 -61°; C3-C4-N5-H14 -46°; C3-C4-C6-O7 -179°; C4-C6-O7-H18 -40°; hydrogen bond O7-H···N5 2.20 Å, 0.95
3: C1-S2-C3-C4 -67°; S2-C3-C4-N5 -61°; C3-C4-N5-H14 159°; C3-C4-C6-O7 174°; C4-C6-O7-H18 -71°, 1.12
4: C1-S2-C3-C4 65°; S2-C3-C4-N5 -179°; C3-C4-N5-H14 -48°; C3-C4-C6-O7 -180°; C4-C6-O7-H18 -42°; hydrogen bond O7-H···N5 2.21 Å, 1.16
5: C1-S2-C3-C4 172°; S2-C3-C4-N5 -69°; C3-C4-N5-H14 39°; C3-C4-C6-O7 172°; C4-C6-O7-H18 -69°, 2.02

**CSCC(N)N**

1: C1-S2-C3-C4 76°; S2-C3-C4-N5 62°; C3-C4-N5-H13 -56°; C3-C4-N6-H15 -179°, 0.00
2: C1-S2-C3-C4 -98°; S2-C3-C4-N5 -66°; C3-C4-N5-H13 -62°; C3-C4-N6-H15 -180°, 0.12
3: C1-S2-C3-C4 74°; S2-C3-C4-N5 59°; C3-C4-N5-H13 -56°; C3-C4-N6-H15 -177°, 0.33
4: C1-S2-C3-C4 -173°; S2-C3-C4-N5 66°; C3-C4-N5-H13 -169°; C3-C4-N6-H15 167°, 0.72
5: C1-S2-C3-C4 -180°; S2-C3-C4-N5 -65°; C3-C4-N5-H13 59°; C3-C4-N6-H15 -60°, 1.10

**CSC[C@H](N)O**

1: C1-S2-C3-C4 73°; S2-C3-C4-N5 175°; C3-C4-N5-H13 -67°; C3-C4-O6-H15 -43°, 0.00
2: C1-S2-C3-C4 -97°; S2-C3-C4-N5 63°; C3-C4-N5-H13 -65°; C3-C4-O6-H15 58°, 0.67
3: C1-S2-C3-C4 99°; S2-C3-C4-N5 69°; C3-C4-N5-H13 -59°; C3-C4-O6-H15 63°, 0.80
4: C1-S2-C3-C4 -98°; S2-C3-C4-N5 174°; C3-C4-N5-H13 176°; C3-C4-O6-H15 -60°, 1.19
5: C1-S2-C3-C4 153°; S2-C3-C4-N5 65°; C3-C4-N5-H13 -58°; C3-C4-O6-H15 48°, 1.64

**CSC[C@H](N)[SiH3]**

1: C1-S2-C3-C4 -71°; S2-C3-C4-N5 -57°; C3-C4-N5-H13 -65°, 0.00
2: C1-S2-C3-C4 100°; S2-C3-C4-N5 -57°; C3-C4-N5-H13 64°, 0.88
3: C1-S2-C3-C4 167°; S2-C3-C4-N5 -69°; C3-C4-N5-H13 54°, 0.96
4: C1-S2-C3-C4 90°; S2-C3-C4-N5 58°; C3-C4-N5-H13 -57°, 1.28
5: C1-S2-C3-C4 71°; S2-C3-C4-N5 -172°; C3-C4-N5-H13 -60°, 2.04